## Heats of reaction, computed (gas phase, 298.15 K, ±0.03 eV)

reaction: ΔH (eV)
C=C + CC(C)(C)CC1CC1 → C=CC(C)(C)CC1CC1 + C: -0.208
C=CC(C)(CCl)CC1CC1 + Cl → C=CC(C)(C)CC1CC1 + ClCl: 1.235
C=CC(C)C + CCC=O → C=CC(C)(C)CC=O + C: -0.147
C=CC(C)(C)CC=NO + O → C=CC(C)(C)CC=O + NO: 0.602
CC(C)(CCN)CCBr → C=CC(C)(C)CCN + Br: 0.698
C=CC(C)(C)C(Cl)CN + Cl → C=CC(C)(C)CCN + ClCl: 1.383
CC(O)C(C)(C)CCl → C=CC(C)(C)CCl + O: 0.545
C=CC(C)(C)C(Cl)Cl + Cl → C=CC(C)(C)CCl + ClCl: 1.143
C=CC(C)C + CCF → C=CC(C)(C)CF + C: -0.185
CC(Br)C(C)(C)CF → C=CC(C)(C)CF + Br: 0.792
CC(C)(CN)CCCl → C=CC(C)(C)CN + Cl: 0.595
CC(C)(CN)C1CC=CCC1 → C=CC(C)(C)CN + C=CC=C: 1.588
CC(Cl)C(C)(C)CN(C)C → C=CC(C)(C)CN(C)C + Cl: 0.775
CN(C)CC(C)(C)CCO → C=CC(C)(C)CN(C)C + O: 0.471
C=CC(C)(C)C(S)Cl + Cl → C=CC(C)(C)CS + ClCl: 1.196
CCC(C)(C)CS → C=CC(C)(C)CS + [H][H]: 1.289
C=CCC + CC(C)Br → C=CCC(C)(C)Br + C: -0.259
CC(Cl)CC(C)(C)Br → C=CCC(C)(C)Br + Cl: 0.702
C=CCC(C)(C)C(C)=NC + O → C=CCC(C)(C)C(C)=O + CN: -0.002
C=CCC(C)(C)C(C)(O)C#N → C=CCC(C)(C)C(C)=O + C#N: 0.498
C=CCC(C)(C)C + NC=O → C=CCC(C)(C)C(N)=O + C: -0.339
CC(C)(CCCO)C(N)=O → C=CCC(C)(C)C(N)=O + O: 0.448
CC(O)CC(C)(C)CN → C=CCC(C)(C)CN + O: 0.613
C=CCC(C)(C)C(N)Cl + Cl → C=CCC(C)(C)CN + ClCl: 1.521